**Isomers (calculated, isolated molecules, 298.15 K)**

C11H19FO2 (±1 kJ/mol)

isomer	relative enthalpy (kJ/mol)
CCO[C@@H]1CCO[C@@H]2CC[C@H](F)C[C@H]12	4
CCO[C@@H]1CCO[C@@H]2CC[C@H](F)C[C@@H]12	0
CCO[C@@H]1CCO[C@@H]2CC[C@@H](F)C[C@@H]12	20
CCO[C@@H]1CCO[C@@H]2CC[C@@H](F)C[C@H]12	0

C14H14N4O (±3 kJ/mol)

isomer	relative enthalpy (kJ/mol)
O=C(Nc1ccccc1)N[C@@H]1Cc2cccnc2N1	0
O=C(Nc1cccc2c1CCCC2)c1ncncn1	31
O=C(Nc1cc2c(nn1)CCNC2)c1ccccc1	123
CC(=O)c1cnc(C#CCCc2ncn[nH]2)c(C)c1	225

C3H5N3S (±1.4 kJ/mol)

isomer	relative enthalpy (kJ/mol)
CSc1nc[nH]n1	44
NNc1cncs1	137
Cn1cnc(S)n1	47
CNc1ncns1	12
CNc1cnsn1	33
NCc1nncs1	85
CNc1cnns1	126
NNc1ccsn1	106
NNc1cnsc1	137
N#CNN[C@@H]1CS1	224
Nc1cc(N)sn1	0

C5H7NO (±0.7 kJ/mol)

isomer	relative enthalpy (kJ/mol)
N#CC/C=C\CO	10
N#CC/C=C/CO	0

C15H23NO (±1.1 kJ/mol)

isomer	relative enthalpy (kJ/mol)
CO/C(CC(C)(C)C)=N\CCc1ccccc1	19
CO/C(CC(C)(C)C)=N/CCc1ccccc1	0

C13H11F2NO (±3 kJ/mol)

isomer	relative enthalpy (kJ/mol)
C=Cc1cccc(NC(C)=O)c1C#CC(F)F	156
C=C(CO/C=C/C(F)F)c1ccc(C#N)cc1	155
C=CO[C@@H](/C=C/C(F)F)c1ccc(C#N)cc1	165
N#Cc1ccc([C@@H]2CC[C@H](C(F)F)C2=O)cc1	0
C=C(CO/C=C/c1ccc(C#N)cc1)C(F)F	155

C7H6F2N2 (±2 kJ/mol)

isomer	relative enthalpy (kJ/mol)
C#CCc1cc(C(F)F)[nH]n1	156
C=CC(F)(F)c1cncnc1	15
C=Cc1ccnc(C(F)F)n1	0

C5H11NO (±1.4 kJ/mol)

isomer	relative enthalpy (kJ/mol)
C=COCN(C)C	53
NCC/C=C\CO	0
C/C(=C/O)N(C)C	12
CON1CCCC1	117